## Reaction thermochemistry, computed (isolated molecules, 298.15 K, ±0.6 kcal/mol)

| reaction | type | heat of reaction (kcal/mol) |
| --- | --- | --- |
| O=CCCCP(=O)(O)O + water (O) → O=P(O)(O)CCCC(O)O | hydration of the carbonyl group | -7.1 |
| O=CCCCP(=O)(O)O + methanol (CO) → COC(O)CCCP(=O)(O)O | addition of methanol to the carbonyl group | -11.1 |